Calculated positions (bohr), relaxed molecules. Atoms in the order of the SMILES, hydrogens last

16
C7H5NO3
C 3.886 -4.289 -2.040
O 2.021 -2.809 -0.743
C 1.720 -0.490 -1.668
O 2.862 0.384 -3.434
C -0.205 0.959 -0.285
C -1.013 3.376 -0.653
C -2.894 3.822 1.208
C -3.075 1.632 2.555
C -4.626 0.950 4.632
N -5.913 0.438 6.326
O -1.448 -0.139 1.672
H 3.368 -4.508 -4.013
H 3.900 -6.098 -1.083
H 5.720 -3.379 -1.916
H -0.324 4.644 -2.081
H -3.978 5.511 1.528

Bonds of each atom but hydrogen, with their lengths:
C1: O2 2.711, H12 2.052, H13 2.047, H14 2.051
O2: C1 2.711, C3 2.515
C3: O2 2.515, O4 2.277, C5 2.778
O4: C3 2.277
C5: C3 2.778, C6 2.575, O11 2.565
C6: C5 2.575, C7 2.683, H15 2.030
C7: C6 2.683, C8 2.577, H16 2.032
C8: C7 2.577, C9 2.680, O11 2.562
C9: C8 2.680, N10 2.188
N10: C9 2.188
O11: C5 2.565, C8 2.562

Double bond: C3=O4
Triple bond: C9#N10
Aromatic bonds: C5:C6, C5:O11, C6:C7, C7:C8, C8:O11

SMILES: COC(=O)c1ccc(C#N)o1

22
C7H12O3
C 1.592 4.665 3.199
C -0.053 2.332 2.852
C 1.526 -0.032 2.335
C -0.091 -2.338 2.112
C -0.532 -3.695 0.030
C 0.596 -3.173 -2.535
C -1.018 -1.312 -3.947
O -1.053 0.952 -3.672
O -2.548 -2.500 -5.592
O -4.165 -0.713 -6.850
H 0.451 6.335 3.573
H 2.710 5.028 1.509
H 2.893 4.420 4.778
H -1.349 2.610 1.274
H -1.206 2.026 4.537
H 2.864 -0.292 3.891
H 2.632 0.268 0.623
H -1.054 -2.921 3.826
H -1.829 -5.272 0.132
H 0.733 -4.909 -3.625
H 2.466 -2.339 -2.377
H -3.567 0.859 -6.072

Bonds of each atom but hydrogen, with their lengths:
C1: C2 2.876, H11 2.057, H12 2.059, H13 2.061
C2: C1 2.876, C3 2.889, H14 2.061, H15 2.065
C3: C2 2.889, C4 2.825, H16 2.069, H17 2.060
C4: C3 2.825, C5 2.524, H18 2.051
C5: C4 2.524, C6 2.850, H19 2.044
C6: C5 2.850, C7 2.839, H20 2.054, H21 2.054
C7: C6 2.839, O8 2.281, O9 2.541
O8: C7 2.281
O9: C7 2.541, O10 2.719
O10: O9 2.719, H22 1.853

Double bonds: C4=C5, C7=O8

SMILES: CCC/C=C\CC(=O)OO

16
C6H8O2
C -1.808 1.441 5.687
C -0.224 1.082 3.459
C 1.073 0.797 1.606
C 2.692 0.444 -0.557
O 2.067 1.802 -2.824
C 1.848 -0.898 -2.838
C -0.796 -1.860 -3.123
O -1.674 -1.488 -5.625
H -1.856 3.425 6.227
H -3.732 0.820 5.321
H -1.071 0.360 7.275
H 4.697 0.430 -0.148
H 3.270 -1.831 -3.982
H -0.846 -3.889 -2.784
H -2.018 -0.931 -1.746
H -1.619 0.296 -5.947

Bonds of each atom but hydrogen, with their lengths:
C1: C2 2.757, H9 2.057, H10 2.055, H11 2.058
C2: C1 2.757, C3 2.280
C3: C2 2.280, C4 2.725
C4: C3 2.725, O5 2.716, C6 2.778, H12 2.046
O5: C4 2.716, C6 2.709
C6: C4 2.778, O5 2.709, C7 2.828, H13 2.050
C7: C6 2.828, O8 2.678, H14 2.058, H15 2.062
O8: C7 2.678, H16 1.814

Triple bond: C2#C3

SMILES: CC#C[C@@H]1O[C@@H]1CO

27
C9H17N
C -1.276 5.775 0.404
N -1.496 4.963 -2.209
C 0.979 4.770 -3.375
C -2.899 2.603 -2.417
C -1.718 0.424 -1.138
C -0.669 -1.292 -0.056
C 0.584 -3.399 1.250
C 3.209 -2.551 2.124
C -0.996 -4.185 3.544
C 0.841 -5.637 -0.567
H -3.152 5.950 1.231
H -0.364 7.618 0.459
H -0.167 4.452 1.560
H 2.212 3.403 -2.416
H 0.773 4.195 -5.341
H 1.889 6.615 -3.330
H -4.783 2.905 -1.638
H -3.127 2.168 -4.420
H 3.065 -0.957 3.420
H 4.362 -1.978 0.519
H 4.158 -4.102 3.094
H -0.080 -5.750 4.520
H -2.876 -4.785 2.959
H -1.195 -2.615 4.860
H 1.762 -7.214 0.392
H -1.010 -6.259 -1.219
H 1.967 -5.119 -2.209

Bonds of each atom but hydrogen, with their lengths:
C1: N2 2.745, H11 2.058, H12 2.057, H13 2.078
N2: C1 2.745, C3 2.743, C4 2.753
C3: N2 2.743, H14 2.076, H15 2.059, H16 2.058
C4: N2 2.753, C5 2.789, H17 2.061, H18 2.062
C5: C4 2.789, C6 2.284
C6: C5 2.284, C7 2.778
C7: C6 2.778, C8 2.894, C9 2.894, C10 2.894
C8: C7 2.894, H19 2.059, H20 2.058, H21 2.061
C9: C7 2.894, H22 2.059, H23 2.058, H24 2.058
C10: C7 2.894, H25 2.063, H26 2.059, H27 2.057

Triple bond: C5#C6

SMILES: CN(C)CC#CC(C)(C)C